**Computed reaction enthalpies from bond strengths (isolated molecules, 298.15 K, bond dissociation enthalpies in kJ/mol, from a machine-learned potential, ±3 kJ/mol)**

C=C(C)CC(O)=Cc1ccc([N+](=O)[O-])cc1 + S → O=[N+]([O-])c1ccc(C=C(O)S)cc1 + C=C(C)C: ΔH 30.4 kJ/mol
  broken: C-C in C=C(C)CC(O)=Cc1ccc([N+](=O)[O-])cc1 379.4, S-H in S 380.5
  formed: C-S in O=[N+]([O-])c1ccc(C=C(O)S)cc1 357.3, C-H in C=C(C)C 372.2